Calculated forces (eV/Å, ±0.009) and positions (Å), a distorted molecule. Atoms in the order of the SMILES, hydrogens last

## C#C[C@@H]1NC(=O)[C@@H]1C(=O)O

Energy above the relaxed shape: 3.234 eV

15
forces, positions
C 2.087 -5.368 -0.957 1.245 -2.249 0.520
C -1.565 2.258 -1.361 0.837 -1.199 0.854
C 1.163 -0.002 8.015 0.241 0.086 0.880
N -2.721 -1.312 0.598 -1.170 0.165 1.298
C 1.871 0.698 -1.896 -1.519 1.013 0.289
O -1.992 -0.198 0.862 -2.399 1.600 -0.256
C 5.021 3.956 -0.320 -0.079 1.079 -0.164
C 4.572 5.818 1.495 0.479 0.588 -1.501
O -3.440 -2.250 1.000 1.577 1.043 -1.945
O -0.463 -5.032 -5.239 -0.338 -0.199 -2.007
H -0.550 1.797 0.378 1.626 -3.281 0.323
H -1.133 0.321 -3.476 0.847 0.408 2.058
H 1.217 0.821 -0.667 -1.807 -0.454 1.857
H -2.388 -3.137 -0.939 0.589 2.174 0.105
H -1.677 1.632 2.507 0.142 -0.671 -2.842

Bond to hydrogen, length, relaxed length, force on H away from its neighbour:
C1–H11 1.118 1.062 -1.914
C3–H12 1.363 1.090 -3.431
N4–H13 1.049 1.006 -1.578
C7–H14 1.311 1.085 -4.031
O10–H15 1.073 0.966 -3.420